# Computed enthalpies of isomers (isolated molecules, 298.15 K)

## C19H30O2S2 (±1 kcal/mol)

isomer: enthalpy above the lowest of these (kcal/mol)
- C=C[C@@]1(CO[C@@H]2CCC[C@H]3SC[C@@H]4CC[C@H]4[C@H]23)SCC[C@@H]1OC: 66.5
- O=C(O[C@@H]1CC[C@@H]2[C@H](CC[C@H]3CSCC[C@H]32)C1)[C@@H]1CCCSC1: 0.0

## C5H8N2O2 (±0.4 kcal/mol)

- C/C(=C/C(N)=O)C(N)=O: 0.0
- N#C[C@@H](O)CC(=O)CN: 30.7
- N#CCC(=O)C[C@@H](N)O: 23.0
- CN(C)C=C=C[N+](=O)[O-]: 128.0
- N#CCC(=O)[C@@H](O)CN: 27.4

## C13H20Si (±0.2 kcal/mol)

- Cc1ccc(C/C=C\[Si](C)(C)C)cc1: 1.7
- Cc1ccc(C/C=C/[Si](C)(C)C)cc1: 0.0

## C10H18O (±0.2 kcal/mol)

- C[C@@]12CCC[C@H]1CCCCO2: 2.3
- C[C@@]12CCC[C@@H]1CCCCO2: 0.0

## C7H7F3S (±0.5 kcal/mol)

- FC(F)(F)CCc1cccs1: 0.0
- CCc1cscc1C(F)(F)F: 2.0
- CCc1ccc(C(F)(F)F)s1: 3.6

## C8H11NO2S2 (±0.6 kcal/mol)

- O=S(=O)(Cc1ccccc1)NCS: 0.0
- O=S(=O)(CS)NCc1ccccc1: 1.2

## C10H14N4OS (±0.3 kcal/mol)

- CC(C)[C@@H]1NC[C@@](S)(C=O)c2cnnnc21: 1.3
- CC(C)[C@@H]1NC[C@](S)(C=O)c2cnnnc21: 0.0

## C7H11N3O3S (±0.2 kcal/mol)

- C[C@@H](/C=C/c1nnon1)CS(C)(=O)=O: 0.0
- C[C@@H](/C=C\c1nnon1)CS(C)(=O)=O: 0.7